## Calculated reaction thermochemistry (isolated molecules, 298.15 K, machine-learned potential, ±0.8 kcal/mol)

reaction	type	ΔH (kcal/mol)	Gibbs energy of reaction (kcal/mol)	log10 K
O=C(O)c1cc(-c2ccccc2)ccn1 + chlorine (ClCl) ⇌ O=C(O)c1cc(-c2ccccc2)cc(Cl)n1 + hydrogen chloride (Cl)	chlorination of the aromatic ring	-29.7	-29.3	21.4
O=C(O)c1cc(-c2ccccc2)ccn1 ⇌ (4-pyridyl)benzene (c1ccc(-c2ccncc2)cc1) + carbon dioxide (O=C=O)	loss of carbon dioxide	-2.4	-13.1	9.6
O=C(O)c1cc(Cc2ccccc2)ccn1 + chlorine (ClCl) ⇌ O=C(O)c1nccc(Cc2ccccc2)c1Cl + hydrogen chloride (Cl)	chlorination of the aromatic ring	-23.9	-23.3	17.1
O=C(O)c1cc(Cc2ccccc2)ccn1 + nitric acid (O[N+](=O)[O-]) ⇌ O=C(O)c1cc(Cc2ccc([N+](=O)[O-])cc2)ccn1 + water (O)	nitration of the aromatic ring with nitric acid	-29.8	-28.1	20.6
O=C(O)c1cc(F)ccn1 + chlorine (ClCl) ⇌ O=C(O)c1cc(F)c(Cl)cn1 + hydrogen chloride (Cl)	chlorination of the aromatic ring	-25.1	-24.7	18.1
O=C(O)c1cc(F)ccn1 + nitric acid (O[N+](=O)[O-]) ⇌ O=C(O)c1cc(F)cc([N+](=O)[O-])n1 + water (O)	nitration of the aromatic ring with nitric acid	-25.3	-24.0	17.6
O=C(O)c1cc(O)ccn1 ⇌ Oc1ccncc1 + carbon dioxide (O=C=O)	loss of carbon dioxide	-2.1	-13.1	9.6